Reaction energies, calculated (gas phase, 298.15 K, ±4 kJ/mol)

{"reaction": "CC(=O)CC1CCC(C2CO2)CC1 + NO (hydroxylamine) ⇌ CC(CC1CCC(C2CO2)CC1)=NO + O (water)", "type": "oxime formation", "delta_h_kj_per_mol": -61, "gibbs_energy_of_reaction_kj_per_mol": -55}
{"reaction": "CC(=O)CC1CCC(C2CO2)CC1 + CO (methanol) ⇌ COC(C)(O)CC1CCC(C2CO2)CC1", "type": "addition of methanol to the carbonyl group", "delta_h_kj_per_mol": -45, "gibbs_energy_of_reaction_kj_per_mol": 13}
{"reaction": "CC(=O)CC1CCC(C2CO2)CC1 + C#N (hydrogen cyanide) ⇌ CC(O)(C#N)CC1CCC(C2CO2)CC1", "type": "addition of hydrogen cyanide to the carbonyl group", "delta_h_kj_per_mol": -54, "gibbs_energy_of_reaction_kj_per_mol": -4}
{"reaction": "CC(=O)CC1CCC(C2CO2)CC1 + O (water) ⇌ CC(=O)CC1CCC(C(O)CO)CC1", "type": "opening of the epoxide with water", "delta_h_kj_per_mol": -105, "gibbs_energy_of_reaction_kj_per_mol": -60}
{"reaction": "CC(=O)CC1CCC(C2CO2)CC1 + O (water) ⇌ CC(O)(O)CC1CCC(C2CO2)CC1", "type": "hydration of the carbonyl group", "delta_h_kj_per_mol": -31, "gibbs_energy_of_reaction_kj_per_mol": 20}
{"reaction": "CC(=O)CC1CCC(C2CO2)CC1 + ClCl (chlorine) ⇌ O=C(CCl)CC1CCC(C2CO2)CC1 + Cl (hydrogen chloride)", "type": "chlorination of a saturated carbon", "delta_h_kj_per_mol": -106, "gibbs_energy_of_reaction_kj_per_mol": -102}
{"reaction": "CC(=O)CC1CCC(C2CO2)CC1 + CN (methylamine) ⇌ CN=C(C)CC1CCC(C2CO2)CC1 + O (water)", "type": "imine formation with methylamine", "delta_h_kj_per_mol": -12, "gibbs_energy_of_reaction_kj_per_mol": -6}
{"reaction": "CC(=O)CC1CCC(C2CO2)CC1 + C (methane) ⇌ CC=O (acetaldehyde) + CCC1CCC(C2CO2)CC1", "type": "exchange of groups with methane", "delta_h_kj_per_mol": 27, "gibbs_energy_of_reaction_kj_per_mol": 18}
{"reaction": "CC(C)CNC(=O)c1cccc(CN)c1 + ClCl (chlorine) ⇌ CC(C)CNC(=O)c1cc(CN)ccc1Cl + Cl (hydrogen chloride)", "type": "chlorination of the aromatic ring", "delta_h_kj_per_mol": -115, "gibbs_energy_of_reaction_kj_per_mol": -112}
{"reaction": "CC(C)CNC(=O)c1cccc(CN)c1 + O[N+](=O)[O-] (nitric acid) ⇌ CC(C)CNC(=O)c1cc(CN)cc([N+](=O)[O-])c1 + O (water)", "type": "nitration of the aromatic ring with nitric acid", "delta_h_kj_per_mol": -128, "gibbs_energy_of_reaction_kj_per_mol": -121}
{"reaction": "CC(C)CNC(=O)c1cccc(CN)c1 + ClCl (chlorine) ⇌ CC(C)CNC(=O)c1cccc(C(N)Cl)c1 + Cl (hydrogen chloride)", "type": "chlorination of a saturated carbon", "delta_h_kj_per_mol": -141, "gibbs_energy_of_reaction_kj_per_mol": -136}
{"reaction": "CC(C)CNC(=O)c1cccc(CN)c1 + O[N+](=O)[O-] (nitric acid) ⇌ CC(C)CNC(=O)c1ccc([N+](=O)[O-])c(CN)c1 + O (water)", "type": "nitration of the aromatic ring with nitric acid", "delta_h_kj_per_mol": -117, "gibbs_energy_of_reaction_kj_per_mol": -108}
{"reaction": "CC(C)CNC(=O)c1cccc(CN)c1 + ClCl (chlorine) ⇌ CC(C)CNC(=O)c1cccc(CN)c1Cl + Cl (hydrogen chloride)", "type": "chlorination of the aromatic ring", "delta_h_kj_per_mol": -114, "gibbs_energy_of_reaction_kj_per_mol": -108}
{"reaction": "CC(C)CNC(=O)c1cccc(CN)c1 + O (water) ⇌ CC(C)CN + NCc1cccc(C(=O)O)c1", "type": "hydrolysis of the C(=O)-N bond", "delta_h_kj_per_mol": 27, "gibbs_energy_of_reaction_kj_per_mol": 20}
{"reaction": "CC(C)CNC(=O)c1cccc(CN)c1 + C (methane) ⇌ CN (methylamine) + Cc1cccc(C(=O)NCC(C)C)c1", "type": "exchange of groups with methane", "delta_h_kj_per_mol": 18, "gibbs_energy_of_reaction_kj_per_mol": 7}
{"reaction": "CC(C)CNC(=O)c1cccc(CN)c1 + ClCl (chlorine) ⇌ CC(CCl)CNC(=O)c1cccc(CN)c1 + Cl (hydrogen chloride)", "type": "chlorination of a saturated carbon", "delta_h_kj_per_mol": -125, "gibbs_energy_of_reaction_kj_per_mol": -120}
{"reaction": "c1ccc(-c2cc3ccccc3o2)cc1 + ClCl (chlorine) ⇌ Clc1cccc2oc(-c3ccccc3)cc12 + Cl (hydrogen chloride)", "type": "chlorination of the aromatic ring", "delta_h_kj_per_mol": -125, "gibbs_energy_of_reaction_kj_per_mol": -122}
{"reaction": "c1ccc(-c2cc3ccccc3o2)cc1 + O[N+](=O)[O-] (nitric acid) ⇌ O=[N+]([O-])c1cccc(-c2cc3ccccc3o2)c1 + O (water)", "type": "nitration of the aromatic ring with nitric acid", "delta_h_kj_per_mol": -127, "gibbs_energy_of_reaction_kj_per_mol": -120}
{"reaction": "c1ccc(-c2cc3ccccc3o2)cc1 + O[N+](=O)[O-] (nitric acid) ⇌ O=[N+]([O-])c1ccc(-c2cc3ccccc3o2)cc1 + O (water)", "type": "nitration of the aromatic ring with nitric acid", "delta_h_kj_per_mol": -128, "gibbs_energy_of_reaction_kj_per_mol": -121}
{"reaction": "c1ccc(-c2cc3ccccc3o2)cc1 + ClCl (chlorine) ⇌ Clc1cccc(-c2cc3ccccc3o2)c1 + Cl (hydrogen chloride)", "type": "chlorination of the aromatic ring", "delta_h_kj_per_mol": -122, "gibbs_energy_of_reaction_kj_per_mol": -120}
{"reaction": "Cc1cccc(S(=O)(=O)NCC=O)c1 + CN (methylamine) ⇌ CN=CCNS(=O)(=O)c1cccc(C)c1 + O (water)", "type": "imine formation with methylamine", "delta_h_kj_per_mol": -23, "gibbs_energy_of_reaction_kj_per_mol": -17}
{"reaction": "Cc1cccc(S(=O)(=O)NCC=O)c1 + C (methane) ⇌ CC=O (acetaldehyde) + CNS(=O)(=O)c1cccc(C)c1", "type": "exchange of groups with methane", "delta_h_kj_per_mol": 14, "gibbs_energy_of_reaction_kj_per_mol": 2}
{"reaction": "Cc1cccc(S(=O)(=O)NCC=O)c1 + ClCl (chlorine) ⇌ Cc1cccc(S(=O)(=O)NCC=O)c1Cl + Cl (hydrogen chloride)", "type": "chlorination of the aromatic ring", "delta_h_kj_per_mol": -113, "gibbs_energy_of_reaction_kj_per_mol": -107}
{"reaction": "Cc1cccc(S(=O)(=O)NCC=O)c1 + O[N+](=O)[O-] (nitric acid) ⇌ Cc1cccc(S(=O)(=O)NCC=O)c1[N+](=O)[O-] + O (water)", "type": "nitration of the aromatic ring with nitric acid", "delta_h_kj_per_mol": -99, "gibbs_energy_of_reaction_kj_per_mol": -88}
{"reaction": "Cc1cccc(S(=O)(=O)NCC=O)c1 + OO (hydrogen peroxide) ⇌ Cc1cccc(S(=O)(=O)NCC(=O)O)c1 + O (water)", "type": "oxidation of the C(=O)-H group with hydrogen peroxide", "delta_h_kj_per_mol": -369, "gibbs_energy_of_reaction_kj_per_mol": -363}
{"reaction": "Cc1cccc(S(=O)(=O)NCC=O)c1 + NO (hydroxylamine) ⇌ Cc1cccc(S(=O)(=O)NCC=NO)c1 + O (water)", "type": "oxime formation", "delta_h_kj_per_mol": -51, "gibbs_energy_of_reaction_kj_per_mol": -44}
{"reaction": "Cc1cccc(S(=O)(=O)NCC=O)c1 + C#N (hydrogen cyanide) ⇌ Cc1cccc(S(=O)(=O)NCC(O)C#N)c1", "type": "addition of hydrogen cyanide to the carbonyl group", "delta_h_kj_per_mol": -61, "gibbs_energy_of_reaction_kj_per_mol": -13}
{"reaction": "Cc1cccc(S(=O)(=O)NCC=O)c1 + [H][H] (hydrogen) ⇌ Cc1cccc(S(=O)(=O)NCCO)c1", "type": "hydrogenation of the C=O bond", "delta_h_kj_per_mol": -80, "gibbs_energy_of_reaction_kj_per_mol": -41}